**Castle cut from copper chloride, Cu26Cl26, computed**

Root-mean-square spreads of the atoms along three axes (Å): as cut 4.8 × 4.6 × 2.9, relaxed 3.8 × 3.0 × 2.4

Energy released: 33.1 eV, ±2%

As cut (Å):
Cl (-6.60, -6.63, 1.31); Cl (-6.65, -6.65, 6.62); Cl (-6.62, 3.98, 1.32); Cl (-6.67, 3.99, 6.66); Cu (-5.30, -7.98, 2.65); Cu (-5.32, -7.97, 7.97); Cu (-5.29, -5.31, 0.02); Cu (-5.30, -5.32, 5.29); Cu (-5.29, 2.66, 2.63); Cu (-5.34, 5.30, 0.03); Cu (-5.33, 5.32, 5.32); Cl (-3.98, -6.65, -1.32); Cl (-3.97, -6.65, 3.99); Cl (-3.99, -6.63, 9.32); Cl (-3.96, -3.99, 1.35); Cl (-3.98, 1.32, 1.34); Cl (-3.98, 3.97, -1.35); Cl (-3.99, 4.01, 3.97); Cu (-2.65, -5.32, 2.69); Cu (-2.63, -2.63, 0.05); Cu (-2.65, 0.02, 2.65); Cu (-2.66, 2.65, -0.02); Cl (-1.37, -1.32, 1.32); Cl (-1.34, 3.99, 1.30); Cu (0.01, -2.63, 2.66); Cu (-0.02, 0.01, -0.02); Cu (0.02, 2.65, 2.64); Cl (1.36, -3.96, 1.31); Cl (1.31, 1.32, 1.31); Cu (2.66, -5.32, 2.67); Cu (2.66, -2.67, -0.00); Cu (2.67, -0.02, 2.66); Cu (2.68, 2.63, 0.00); Cl (3.99, -6.63, 1.34); Cl (3.94, -6.63, 6.67); Cl (3.98, -1.34, 1.36); Cl (3.94, 4.00, 1.32); Cl (3.96, 3.98, 6.67); Cu (5.33, -7.96, 2.64); Cu (5.31, -7.95, 7.94); Cu (5.35, -5.33, 0.02); Cu (5.31, -5.31, 5.32); Cu (5.33, 2.66, 2.66); Cu (5.34, 2.68, 7.96); Cu (5.29, 5.34, 0.02); Cu (5.31, 5.35, 5.35); Cl (6.63, -6.64, -1.33); Cl (6.69, -6.62, 3.95); Cl (6.65, -6.68, 9.27); Cl (6.65, 3.98, -1.34); Cl (6.64, 3.97, 4.01); Cl (6.61, 3.97, 9.29)

Relaxed (Å):
Cl (-6.62, -4.38, 0.33); Cl (-6.25, -1.13, 4.94); Cl (-4.75, 2.61, 3.84); Cl (-2.81, 0.94, 6.42); Cu (-5.28, -4.39, 1.98); Cu (-4.52, -0.06, 5.58); Cu (-4.81, -3.85, -0.65); Cu (-5.02, -2.74, 4.30); Cu (-2.71, 1.90, 3.79); Cu (-4.44, 2.29, 1.76); Cu (-1.99, -0.93, 5.79); Cl (-3.00, -3.33, -1.62); Cl (-3.95, -4.49, 3.64); Cl (-1.16, -2.81, 5.29); Cl (-3.57, -1.13, 2.06); Cl (-1.44, 0.01, -0.57); Cl (-4.30, 2.16, -0.36); Cl (-0.71, 1.20, 3.40); Cu (-2.28, -2.32, 3.46); Cu (-3.01, -2.01, 0.10); Cu (-1.91, 0.54, 1.59); Cu (-2.33, 2.83, 0.14); Cl (-0.51, -3.03, 1.67); Cl (-0.47, 3.76, 0.61); Cu (0.85, -4.70, 1.74); Cu (0.06, -1.13, 0.66); Cu (0.43, 1.89, 1.35); Cl (1.75, -6.67, 1.75); Cl (1.94, 0.21, 0.98); Cu (2.11, -5.90, 3.73); Cu (4.43, -4.57, 1.20); Cu (2.62, -3.38, 3.73); Cu (2.50, 1.88, -0.25); Cl (4.53, -7.27, 4.57); Cl (2.07, -4.63, 5.48); Cl (3.19, -2.90, 1.64); Cl (2.47, 4.42, 3.01); Cl (1.83, -1.06, 4.42); Cu (4.74, -5.11, 4.64); Cu (3.75, -1.34, 8.44); Cu (5.08, -6.77, 2.57); Cu (4.70, -3.24, 6.78); Cu (3.80, 2.76, 2.95); Cu (2.66, -0.23, 6.20); Cu (2.70, 4.17, 0.90); Cu (3.49, 0.00, 3.55); Cl (5.71, -6.18, 0.62); Cl (5.37, -3.04, 4.76); Cl (4.16, -3.39, 8.84); Cl (3.11, 3.71, -1.16); Cl (5.17, 1.13, 2.89); Cl (3.35, 0.69, 7.99)


**House cut from zinc oxide, Zn13O13, heated, 1.5 ps at each temperature**

| temperature (K) | bonds left from before heating | pieces | outcome |
| --- | --- | --- | --- |
| 300 | 100% | 1 | bends but holds |
| 700 | 100% | 1 | bends but holds |
| 1100 | 97% | 1 | bends but holds |
| 1600 | 97% | 1 | bends but holds |
| 2200 | 59% | 3 | loses its order and sheds a piece |

Pieces at the end of 2200 K: Zn12O11, O2 and Zn


**Snowman cut from zinc sulfide, Zn10S10, heated, 1.5 ps at each temperature**

| temperature (K) | bonds left from before heating | pieces | outcome |
| --- | --- | --- | --- |
| 300 | 100% | 1 | bends but holds |
| 700 | 100% | 1 | bends but holds |
| 1100 | 93% | 1 | bends but holds |
| 1600 | 86% | 1 | bends but holds |
| 2200 | 86% | 1 | bends but holds |

Relaxed (Å):
Zn (-1.63, 2.99, 0.51); S (-0.42, -1.09, 1.62); S (-1.50, 1.71, -1.34); S (-1.22, 1.25, 4.91); S (-2.87, 3.92, 2.01); Zn (0.08, 0.57, 0.02); Zn (0.03, 0.15, 3.47); Zn (0.29, 2.68, -2.15); Zn (-2.04, 2.59, 3.47); S (1.70, -0.55, -1.32); S (0.84, 2.59, 1.15); S (2.35, 0.42, 4.19); S (2.21, 3.51, -2.50); Zn (1.41, -1.85, 0.56); Zn (3.53, -0.20, -0.04); Zn (2.57, 1.72, 2.34); Zn (2.61, 2.79, -0.47); Zn (3.18, -1.13, 2.96); S (3.62, -2.27, 1.19); S (4.27, 1.76, 0.78)